# Electron affinities of radicals (calculated, gas phase, 298.15 K, machine-learned potential, ±1.9 kJ/mol)

radical,anion,electron affinity (kJ/mol)
COC(=O)[C]1CCC1c1ccc(N)cc1,COC(=O)[C-]1CCC1c1ccc(N)cc1,157.7
COC(=O)C1CCC1c1ccc([NH])cc1,COC(=O)C1CCC1c1ccc([NH-])cc1,170.8
[NH]N1CCC(Cl)CC1,[NH-]N1CCC(Cl)CC1,40.9
CC([NH])(C#N)c1ccco1,CC([NH-])(C#N)c1ccco1,186.7
C=CC[C](O)C(C)=O,C=CC[C-](O)C(C)=O,131.9
C=CCC([O])C(C)=O,C=CCC([O-])C(C)=O,235.2
[CH2]C(=O)C(O)CC=C,C=CCC(O)C([CH2-])=O,226.9
O=C1[CH]C(F)CN1O,O=C1[CH-]C(F)CN1O,245.6
[O]N1CC(F)CC1=O,O=C1CC(F)CN1[O-],177.5
CCc1cocc1[S],CCc1cocc1[S-],210.7
C=CCOC(=O)[N]CC(C)(C)C,C=CCOC(=O)[N-]CC(C)(C)C,266.9
[O]OCCCc1ccccc1,[O-]OCCCc1ccccc1,140.7